Conformers of CS[C@@H]1C[C@@H](CCc2c3c(cn2C(N)=O)CCNC3)[C@H]1N, computed (gas phase, atoms numbered as in the SMILES, hydrogens last, ±0.1 kcal/mol)

| conformer | shape | energy above the lowest (kcal/mol) |
| --- | --- | --- |
| 1 | C1-S2-C3-C4 170°; C4-C5-C6-C7 -172°; C5-C6-C7-C8 -58°; C6-C7-C8-C9 97°; C11-N12-C13-N14 14° | 0.00 |
| 2 | C1-S2-C3-C4 49°; C4-C5-C6-C7 -176°; C5-C6-C7-C8 59°; C6-C7-C8-C9 75°; C11-N12-C13-N14 -176°; hydrogen bond N14-H···N21 2.05 Å | 0.62 |
| 3 | C1-S2-C3-C4 178°; C4-C5-C6-C7 -177°; C5-C6-C7-C8 65°; C6-C7-C8-C9 79°; C11-N12-C13-N14 16°; hydrogen bond N21-H···O15 2.19 Å | 1.07 |
| 4 | C1-S2-C3-C4 -73°; C4-C5-C6-C7 179°; C5-C6-C7-C8 -179°; C6-C7-C8-C9 -88°; C11-N12-C13-N14 176°; hydrogen bond N14-H···N21 2.19 Å | 1.08 |
| 5 | C1-S2-C3-C4 52°; C4-C5-C6-C7 -175°; C5-C6-C7-C8 -166°; C6-C7-C8-C9 109°; C11-N12-C13-N14 -18° | 1.68 |